Conformers, computed (gas phase, atoms numbered as in the SMILES, hydrogens last, ±0.1 kcal/mol)

**C=C=CCCCO**

conformer: shape, ΔE (kcal/mol)
1: C2-C3-C4-C5 -105°; C3-C4-C5-C6 56°; C4-C5-C6-O7 56°; C5-C6-O7-H17 -75°, 0.00
2: C2-C3-C4-C5 0°; C3-C4-C5-C6 176°; C4-C5-C6-O7 -62°; C5-C6-O7-H17 -64°, 0.62
3: C2-C3-C4-C5 -116°; C3-C4-C5-C6 -176°; C4-C5-C6-O7 64°; C5-C6-O7-H17 -178°, 0.67
4: C2-C3-C4-C5 -116°; C3-C4-C5-C6 -179°; C4-C5-C6-O7 66°; C5-C6-O7-H17 -70°, 1.11
5: C2-C3-C4-C5 -117°; C3-C4-C5-C6 -178°; C4-C5-C6-O7 -180°; C5-C6-O7-H17 178°, 1.15

**NC[C@H]1C[C@H]1c1ccc(F)cc1**

1: H13-N1-C2-C3 68°; N1-C2-C3-C4 -152°; C4-C5-C6-C7 -10°, 0.00
2: H13-N1-C2-C3 -57°; N1-C2-C3-C4 -152°; C4-C5-C6-C7 168°, 0.46
3: H13-N1-C2-C3 -179°; N1-C2-C3-C4 88°; C4-C5-C6-C7 146°, 0.86
4: H13-N1-C2-C3 -55°; N1-C2-C3-C4 83°; C4-C5-C6-C7 -34°, 1.04

**NC[C@H]1C[C@@H]1c1ccc(F)cc1**

1: H13-N1-C2-C3 54°; N1-C2-C3-C4 -150°; C4-C5-C6-C7 -31°, 0.00
2: H13-N1-C2-C3 63°; N1-C2-C3-C4 82°; C4-C5-C6-C7 -32°, 0.11
3: H13-N1-C2-C3 -63°; N1-C2-C3-C4 85°; C4-C5-C6-C7 -37°, 0.15
4: H13-N1-C2-C3 -178°; N1-C2-C3-C4 -153°; C4-C5-C6-C7 -122°, 0.47
5: H13-N1-C2-C3 55°; N1-C2-C3-C4 -151°; C4-C5-C6-C7 -127°, 0.77

**CO/C(CNC(C)=O)=N/CC1CCC1**

1: C1-O2-C3-C4 176°; O2-C3-C4-N5 -80°; C3-C4-N5-C6 -101°; C4-N5-C6-C7 172°; C3-N9-C10-C11 -119°, 0.00
2: C1-O2-C3-C4 177°; O2-C3-C4-N5 -95°; C3-C4-N5-C6 -111°; C4-N5-C6-C7 177°; C3-N9-C10-C11 -104°, 0.77
3: C1-O2-C3-C4 178°; O2-C3-C4-N5 -61°; C3-C4-N5-C6 -86°; C4-N5-C6-C7 173°; C3-N9-C10-C11 -175°, 1.05
4: C1-O2-C3-C4 179°; O2-C3-C4-N5 2°; C3-C4-N5-C6 178°; C4-N5-C6-C7 -179°; C3-N9-C10-C11 -119°, 1.10
5: C1-O2-C3-C4 -180°; O2-C3-C4-N5 -1°; C3-C4-N5-C6 -179°; C4-N5-C6-C7 -180°; C3-N9-C10-C11 177°, 1.11

**O=C(OC1CCCC1)[C@H]1CCSc2conc2[C@H]2CCCC[C@H]12**

1: O1-C2-O3-C4 0°; C2-O3-C4-C5 -80°; O1-C2-C9-C10 106°; C17 on C18 equatorial; C9 on C23 equatorial, 0.00
2: O1-C2-O3-C4 1°; C2-O3-C4-C5 -78°; O1-C2-C9-C10 110°; C17 on C18 equatorial; C9 on C23 equatorial, 0.01
3: O1-C2-O3-C4 1°; C2-O3-C4-C5 -73°; O1-C2-C9-C10 -73°; C17 on C18 equatorial; C9 on C23 equatorial, 0.67
4: O1-C2-O3-C4 3°; C2-O3-C4-C5 -164°; O1-C2-C9-C10 100°; C17 on C18 equatorial; C9 on C23 equatorial, 1.36
5: O1-C2-O3-C4 2°; C2-O3-C4-C5 -81°; O1-C2-C9-C10 89°; C17 on C18 equatorial; C9 on C23 equatorial, 1.54